# Conformers (computed, isolated molecules, atoms numbered as in the SMILES, hydrogens last, from a machine-learned potential, ±0.1 kcal/mol)

## CP(C)[C@@H]1C[C@H]1NS(=O)(=O)[C@]12CCC[C@H]1CCC2

conformer  shape                                                                       relative energy (kcal/mol)
1          C1-P2-C4-C5 172°; C5-C6-N7-S8 141°; C6-N7-S8-O9 -43°; N7-S8-C11-C12 -62°    0.00
2          C1-P2-C4-C5 -85°; C5-C6-N7-S8 144°; C6-N7-S8-O9 -47°; N7-S8-C11-C12 -69°    1.20
3          C1-P2-C4-C5 -58°; C5-C6-N7-S8 178°; C6-N7-S8-O9 8°; N7-S8-C11-C12 172°      2.03
4          C1-P2-C4-C5 -67°; C5-C6-N7-S8 -104°; C6-N7-S8-O9 -142°; N7-S8-C11-C12 -63°  2.62
5          C1-P2-C4-C5 -91°; C5-C6-N7-S8 138°; C6-N7-S8-O9 -131°; N7-S8-C11-C12 174°   3.11

## CP(C)[C@@H]1C[C@@H]1OCCCC(=O)[C@@]12CCC[C@@H]1C2

conformer  shape                                                                                          relative energy (kcal/mol)
1          C1-P2-C4-C5 179°; C5-C6-O7-C8 -150°; C6-O7-C8-C9 -76°; O7-C8-C9-C10 -53°; C8-C9-C10-C11 74°    0.00
2          C1-P2-C4-C5 -108°; C5-C6-O7-C8 82°; C6-O7-C8-C9 -177°; O7-C8-C9-C10 -58°; C8-C9-C10-C11 -176°  1.11
3          C1-P2-C4-C5 7°; C5-C6-O7-C8 -163°; C6-O7-C8-C9 -177°; O7-C8-C9-C10 47°; C8-C9-C10-C11 50°      1.72
4          C1-P2-C4-C5 27°; C5-C6-O7-C8 178°; C6-O7-C8-C9 -178°; O7-C8-C9-C10 75°; C8-C9-C10-C11 -40°     5.01
5          C1-P2-C4-C5 134°; C5-C6-O7-C8 -175°; C6-O7-C8-C9 -81°; O7-C8-C9-C10 -50°; C8-C9-C10-C11 74°    6.08

## CP(C)[C@@H]1C[C@@H]1OCCCC(=O)[C@]12CCC[C@H]1C2

conformer  shape                                                                                        relative energy (kcal/mol)
1          C1-P2-C4-C5 150°; C5-C6-O7-C8 82°; C6-O7-C8-C9 -83°; O7-C8-C9-C10 -53°; C8-C9-C10-C11 177°   0.00
2          C1-P2-C4-C5 180°; C5-C6-O7-C8 -153°; C6-O7-C8-C9 177°; O7-C8-C9-C10 61°; C8-C9-C10-C11 179°  0.51
3          C1-P2-C4-C5 -94°; C5-C6-O7-C8 88°; C6-O7-C8-C9 74°; O7-C8-C9-C10 45°; C8-C9-C10-C11 59°      1.14
4          C1-P2-C4-C5 34°; C5-C6-O7-C8 -174°; C6-O7-C8-C9 171°; O7-C8-C9-C10 176°; C8-C9-C10-C11 72°   3.14
5          C1-P2-C4-C5 32°; C5-C6-O7-C8 71°; C6-O7-C8-C9 160°; O7-C8-C9-C10 58°; C8-C9-C10-C11 -81°     4.20

## CP(C)[C@@H]1C[C@@]2(C)OCCC[C@@H]2[C@]1(NCc1ccccc1)C(=O)O

conformer  shape                                                                                                                                                                                                   relative energy (kcal/mol)
1          C1-P2-C4-C5 -66°; C12-C13-N14-C15 -45°; C13-N14-C15-C16 -176°; N14-C15-C16-C17 74°; C12-C13-C22-O23 -32°; C5 on C6 equatorial; C7 on C6 axial; C13 on C12 equatorial; hydrogen bond O24-H···N14 1.85 Å  0.00
2          C1-P2-C4-C5 -58°; C12-C13-N14-C15 47°; C13-N14-C15-C16 64°; N14-C15-C16-C17 69°; C12-C13-C22-O23 -6°; C5 on C6 equatorial; C7 on C6 axial; C13 on C12 equatorial                                        1.90
3          C1-P2-C4-C5 -52°; C12-C13-N14-C15 -69°; C13-N14-C15-C16 98°; N14-C15-C16-C17 -159°; C12-C13-C22-O23 -11°; C5 on C6 equatorial; C7 on C6 axial; C13 on C12 equatorial                                    2.07
4          C1-P2-C4-C5 -73°; C12-C13-N14-C15 -60°; C13-N14-C15-C16 95°; N14-C15-C16-C17 -162°; C12-C13-C22-O23 -133°; C5 on C6 equatorial; C7 on C6 axial; C13 on C12 equatorial                                   2.13
5          C1-P2-C4-C5 37°; C12-C13-N14-C15 175°; C13-N14-C15-C16 72°; N14-C15-C16-C17 64°; C12-C13-C22-O23 58°; C5 on C6 equatorial; C7 on C6 axial; C13 on C12 equatorial                                        2.85